## Geometry, computed (isolated molecules, Å, at the energy minimum)

27
C12H14O
C -0.787 1.969 -2.184
C 0.066 -3.313 1.334
C 1.211 1.715 -0.894
H 0.431 -4.339 1.354
C -1.078 -0.727 1.876
H 2.372 2.770 -3.066
H -1.304 2.352 -3.054
H 1.283 4.118 -2.763
H 1.033 0.581 0.916
H 0.899 2.950 -4.022
C 0.098 -2.744 2.741
C 1.323 3.060 -3.025
C 0.572 2.230 -2.024
C 0.518 0.967 0.046
H 2.268 1.901 -0.752
H -2.667 -0.229 0.647
C -0.845 0.703 -0.120
H -0.411 -0.866 3.821
H -0.443 -3.417 3.412
H -2.541 1.019 -1.395
H 1.133 -2.716 3.088
H 0.497 -1.779 0.221
O 0.914 -2.616 0.438
H -0.962 -3.330 0.961
C -1.487 1.217 -1.248
C -1.604 -0.118 0.836
C -0.490 -1.359 2.857
SMILES: Cc1ccc(C=C=CCCO)cc1

31
C8H10N8OS3Si
H -1.566 0.249 0.955
C -0.602 -3.097 -1.016
N 1.206 -0.824 2.897
C 1.700 1.230 1.976
H -2.558 -1.210 1.094
Si -1.129 -1.327 -0.879
C 1.554 -0.165 -0.902
H 0.226 -3.314 -0.341
H -2.681 0.190 -2.030
C 0.863 -0.008 3.850
N -0.516 3.193 -0.669
H -0.862 -1.251 1.578
H -3.357 -1.437 -1.864
H -0.293 -3.339 -2.033
S 0.563 4.265 -1.290
C 1.396 2.812 0.313
H -1.432 -3.754 -0.750
N 2.203 0.722 -1.631
N 1.323 1.124 -2.576
S 2.251 -1.057 0.432
C -1.561 -0.837 0.853
C 1.681 -0.125 1.814
N 0.191 0.511 -2.440
H 0.459 -0.335 4.794
N 0.301 -0.326 -1.386
N 1.839 3.803 -0.419
H -2.148 -1.095 -3.111
C -2.450 -0.873 -2.089
S 1.073 1.665 3.520
O 2.239 2.165 1.141
N 0.088 2.446 0.210
SMILES: C[Si](C)(C)n1nnnc1Sc1ncsc1Oc1nnsn1

34
C11H19NO2S
H -2.897 0.474 0.580
C -1.452 -2.980 -0.564
H 2.700 0.794 -0.506
C -2.689 -0.390 -0.044
O -1.300 -0.600 -0.036
O 1.006 0.136 -2.548
S -3.621 -1.780 0.632
C 1.630 3.136 0.453
C 0.622 -1.594 -0.979
H -1.270 -1.343 -1.950
H 2.704 3.246 0.278
C 1.055 2.164 -0.571
H 0.418 0.152 1.174
H 0.970 -2.294 -1.739
H -3.376 -2.776 -1.536
C -2.974 -2.993 -0.544
H -3.357 -3.962 -0.230
C 1.615 0.759 -0.338
N 1.415 0.268 1.021
H 0.334 2.607 2.090
H 1.750 0.800 3.000
H 1.016 -1.871 -0.004
H 1.186 4.124 0.328
H 3.041 1.219 1.885
C 1.954 1.201 2.008
H 1.274 2.481 -1.589
H 1.880 3.275 2.602
C 1.081 -0.207 -1.387
H -1.067 -3.251 0.420
C -0.896 -1.620 -0.955
H -3.030 -0.196 -1.066
H -0.034 2.116 -0.470
H -1.092 -3.716 -1.287
C 1.406 2.618 1.870
SMILES: O=C(C[C@H]1CCSCO1)[C@H]1CCCCN1

47
C20H24N2O
H 0.003 1.781 -2.465
H 2.460 -0.863 4.993
H -5.404 0.600 -2.603
C 3.168 -0.827 4.177
H 4.868 -1.300 5.423
H -1.812 2.855 -1.425
N 1.910 0.058 0.209
H -2.603 -2.225 -0.476
H -4.818 2.163 -0.072
H 1.309 0.133 1.009
H -2.404 -0.891 0.642
H -0.914 0.382 -2.921
H 1.671 -0.373 2.764
H -4.875 -0.625 0.139
H 3.977 -0.016 -1.530
C 5.431 -1.039 3.385
C -0.822 -1.100 -0.805
C 3.252 -0.214 0.468
H -0.242 -1.688 -0.088
C -3.072 1.192 -0.950
H 6.484 -1.228 3.535
C 1.279 0.163 -1.013
C -0.229 0.320 -0.901
C -2.294 -1.179 -0.409
C -4.718 -0.578 -0.944
H -3.068 -0.500 -2.298
C -5.401 0.660 -1.513
C 5.555 -0.491 -0.127
H -4.518 2.658 -1.728
C 4.225 -0.218 -0.504
C 2.730 -0.544 2.908
C 5.007 -0.751 2.066
N 5.963 -0.746 1.093
C -0.766 1.095 -2.110
O 1.858 0.091 -2.077
H -5.074 -1.515 -1.373
H 6.319 -0.490 -0.896
C 4.534 -1.076 4.420
H -2.524 2.086 -2.822
H -6.434 0.780 -1.188
C -2.055 1.881 -1.856
C -4.492 1.805 -1.049
C -3.241 -0.315 -1.230
H -0.450 0.868 0.022
H -0.677 -1.572 -1.780
C 3.634 -0.495 1.818
H -2.727 1.288 0.084
SMILES: O=C(Nc1ccnc2ccccc12)C1CC[C@H]2CCC[C@@H]2CC1

47
C20H24N2O
H -0.573 -1.361 -1.861
C -2.486 -1.514 1.038
C -3.275 -2.066 -0.145
C -0.322 -0.494 0.088
H 2.961 5.100 1.443
N 6.094 0.983 0.591
C 3.817 1.878 0.744
H -2.559 0.682 -0.775
C -0.968 -1.609 0.908
C 3.589 4.238 1.269
H -2.883 -3.066 -0.348
H -5.442 -2.853 -1.753
H -2.786 -2.088 1.918
O 1.687 -1.769 -0.205
C 4.991 4.366 1.340
C -3.222 -1.249 -1.474
H -4.869 -0.677 -2.809
N 1.909 0.427 0.392
C 5.790 3.276 1.114
C 3.017 3.025 0.979
H -5.014 -3.138 0.668
H -0.523 -1.590 1.905
C 3.294 0.582 0.441
H -2.788 -0.482 1.240
H 6.255 -0.995 0.134
C 5.227 2.013 0.809
H -0.690 -2.568 0.466
H -0.552 0.464 0.570
C 5.561 -0.181 0.308
C -4.774 -2.188 0.192
H 1.363 1.238 0.617
H -0.189 0.347 -1.873
C 4.179 -0.447 0.220
C -4.676 -0.838 -1.748
H -5.049 -1.394 0.892
C -2.271 -0.061 -1.526
H 6.867 3.337 1.157
C -0.792 -0.411 -1.368
H 1.937 2.975 0.928
C 1.183 -0.701 0.081
H -2.412 0.424 -2.495
H -6.553 -1.707 -1.003
H -2.916 -1.935 -2.269
C -5.501 -1.959 -1.129
H 3.825 -1.436 -0.014
H -4.893 0.100 -1.227
H 5.432 5.325 1.572
SMILES: O=C(Nc1ccnc2ccccc12)[C@H]1CC[C@@H]2CCC[C@@H]2CC1